Geometry and vibrations, calculated (gas phase, Å, at the energy minimum):

**CS(=O)(=O)Cc1cccc(OO)c1, C8H10O4S**

23
CS(=O)(=O)Cc1cccc(OO)c1 C8H10O4S
H -2.763 -2.565 1.437
C 1.025 -0.189 -1.415
H 0.403 2.342 -1.090
C -0.108 0.271 -0.753
H -1.941 -0.280 0.236
C -0.865 -1.986 -0.490
O -1.036 1.502 1.991
S -0.079 2.219 1.198
H 2.263 2.080 0.956
H 0.381 -3.526 -1.308
H -1.309 2.072 -0.727
C 0.264 -2.463 -1.157
O -1.720 -2.972 -0.063
H 1.759 0.515 -1.782
C 1.204 -1.556 -1.616
C -1.067 -0.633 -0.286
H 1.543 0.538 1.532
H 1.697 1.933 2.641
O -2.914 -2.397 0.498
H 2.078 -1.916 -2.139
O -0.051 3.652 1.232
C -0.293 1.738 -0.511
C 1.530 1.621 1.613

Frequencies (harmonic, cm-1): 32, 58, 74, 83, 181, 197, 211, 222, 243, 272, 287, 350, 364, 437, 451, 465, 509, 555, 597, 616, 695, 712, 757, 782, 805, 885, 900, 916, 929, 970, 980, 987, 992, 1014, 1103, 1146, 1166, 1181, 1186, 1256, 1289, 1330, 1350, 1351, 1376, 1397, 1452, 1461, 1462, 1489, 1520, 1639, 1657, 3062, 3065, 3132, 3169, 3177, 3182, 3199, 3213, 3244, 3765
Zero-point energy: 4.745 eV
Entropy at 298.15 K (vibrations below 60 cm^-1 counted as 60): 473.5 J/(mol K)
Rotational constants (GHz): 1.236, 0.448, 0.366

**CS(=O)(=O)Oc1cccc(C[N+](=O)[O-])c1, C8H9NO5S**

24
CS(=O)(=O)Oc1cccc(C[N+](=O)[O-])c1 C8H9NO5S
C 0.268 2.833 -0.011
C 0.159 1.274 -1.974
H 0.063 -0.147 -3.577
C 0.866 -0.868 -0.388
H -0.129 2.112 -2.594
H 1.005 3.017 0.765
H 0.992 0.523 1.231
H -1.213 -1.182 1.560
C 0.263 0.001 -2.527
C 0.785 0.392 0.178
O -1.187 2.295 1.721
H 0.691 -2.081 -2.141
C -0.783 -2.046 2.060
O -0.684 -3.292 -0.212
O 1.261 -1.922 0.436
S 0.148 -2.983 0.899
O -1.939 3.580 0.141
H 0.273 3.622 -0.754
N -1.067 2.918 0.678
O 0.885 -3.985 1.576
H -0.126 -1.752 2.872
H -1.570 -2.702 2.421
C 0.422 1.473 -0.622
C 0.617 -1.084 -1.736

Frequencies (harmonic, cm-1): 26, 27, 33, 55, 103, 109, 216, 222, 248, 264, 299, 315, 369, 421, 450, 462, 513, 520, 539, 560, 632, 650, 702, 725, 761, 791, 826, 847, 900, 928, 941, 961, 988, 988, 999, 1009, 1022, 1111, 1167, 1185, 1206, 1219, 1272, 1317, 1341, 1349, 1365, 1404, 1435, 1464, 1469, 1482, 1486, 1526, 1615, 1638, 1658, 3068, 3108, 3172, 3184, 3185, 3190, 3203, 3209, 3231
Zero-point energy: 4.754 eV
Entropy at 298.15 K (vibrations below 60 cm^-1 counted as 60): 497.3 J/(mol K)
Rotational constants (GHz): 1.013, 0.320, 0.271

**CS(=O)(=O)Oc1cccc(Cc2ccccc2)c1, C14H14O3S**

32
CS(=O)(=O)Oc1cccc(Cc2ccccc2)c1 C14H14O3S
H 0.818 -0.384 -1.118
H 0.375 3.827 -1.672
C -1.814 -1.084 -1.144
C -1.222 0.296 -1.314
C 0.147 -3.461 1.095
S 2.790 2.369 -0.026
C 0.704 1.729 -1.395
H -2.099 3.543 -1.784
H -1.597 -1.687 -2.028
C -0.085 2.854 -1.586
C -1.461 2.683 -1.641
H -2.280 -0.483 1.455
H -1.344 -1.561 3.466
O 2.099 1.844 -1.370
H 3.087 0.138 0.628
C -1.603 -1.322 1.353
O 4.160 2.498 -0.365
C -0.391 -2.856 -0.038
H -0.126 -3.223 -1.022
H 0.223 -3.465 3.240
C -0.191 -2.996 2.359
H 3.039 1.283 1.999
C 0.162 0.464 -1.266
H 0.828 -4.294 0.988
C -2.025 1.417 -1.502
C 2.580 0.998 1.057
C -1.269 -1.782 0.077
C -1.072 -1.924 2.486
H -3.100 1.300 -1.538
H -2.899 -0.999 -1.074
H 1.519 0.809 1.194
O 2.046 3.468 0.484

Frequencies (harmonic, cm-1): 14, 20, 25, 39, 75, 100, 183, 203, 223, 249, 270, 298, 302, 342, 369, 410, 421, 453, 469, 510, 534, 543, 562, 608, 628, 654, 704, 713, 720, 758, 786, 808, 833, 838, 861, 894, 924, 931, 941, 978, 988, 989, 989, 994, 1007, 1019, 1021, 1050, 1096, 1106, 1160, 1172, 1180, 1190, 1199, 1216, 1230, 1261, 1292, 1333, 1340, 1350, 1362, 1364, 1431, 1465, 1468, 1474, 1484, 1492, 1523, 1532, 1631, 1635, 1652, 1658, 3041, 3066, 3088, 3170, 3170, 3171, 3179, 3181, 3186, 3187, 3196, 3202, 3208, 3227
Zero-point energy: 6.870 eV
Entropy at 298.15 K (vibrations below 60 cm^-1 counted as 60): 532.6 J/(mol K)
Rotational constants (GHz): 0.567, 0.263, 0.205

**CS(=O)(=O)c1cccc(CB(O)O)c1, C8H11BO4S**

25
CS(=O)(=O)c1cccc(CB(O)O)c1 C8H11BO4S
H -2.157 2.626 0.823
O 0.633 -0.034 -4.577
C 1.184 -0.997 3.354
C -0.743 1.827 -0.576
H 1.905 0.434 -2.057
O -0.711 -1.125 -3.004
H 0.915 -0.064 3.840
O -1.333 -1.604 3.222
C -1.305 0.789 1.527
C 0.312 -0.235 0.033
H 2.054 -0.875 2.715
H -0.878 2.638 -1.280
B 0.221 -0.174 -3.289
C 0.154 0.801 -0.888
S -0.179 -1.547 2.373
C -0.411 -0.229 1.222
H 1.356 -1.777 4.091
H -0.954 -1.159 -2.077
H -1.870 0.751 2.447
C 0.876 0.775 -2.202
O 0.249 -2.703 1.641
H 0.986 -1.058 -0.172
H 0.205 -0.665 -5.159
C -1.464 1.824 0.612
H 0.951 1.780 -2.619

Frequencies (harmonic, cm-1): 22, 30, 34, 76, 111, 153, 213, 235, 256, 276, 312, 325, 339, 427, 433, 444, 466, 497, 536, 559, 570, 622, 629, 696, 715, 763, 790, 821, 862, 902, 928, 946, 975, 978, 1006, 1014, 1027, 1040, 1100, 1114, 1151, 1183, 1188, 1208, 1265, 1320, 1340, 1351, 1371, 1379, 1442, 1457, 1459, 1462, 1463, 1515, 1623, 1646, 3037, 3060, 3093, 3166, 3177, 3178, 3179, 3200, 3216, 3847, 3853
Zero-point energy: 5.212 eV
Entropy at 298.15 K (vibrations below 60 cm^-1 counted as 60): 492.8 J/(mol K)
Rotational constants (GHz): 1.158, 0.334, 0.293

**CS(=O)(=O)c1cccc(CC2CC2)c1, C11H14O2S**

28
CS(=O)(=O)c1cccc(CC2CC2)c1 C11H14O2S
C 0.089 -0.399 -1.210
H -3.341 1.407 -0.826
H 0.949 -2.722 0.082
C -2.275 -0.232 -1.747
C -1.815 2.013 2.372
C -0.039 0.722 -0.391
O -0.125 3.348 0.932
H 2.214 -0.376 -1.442
H -0.998 1.365 2.678
C -2.402 0.883 -0.930
H -2.745 1.459 2.278
H -0.953 -1.730 -2.524
H 0.817 1.132 0.127
S -1.418 2.741 0.811
C -1.042 -0.865 -1.879
C 1.411 -1.109 -1.332
C 1.702 -1.973 -0.128
C 2.380 -1.371 1.069
C 3.118 -2.347 0.191
H 3.892 -1.951 -0.451
H 3.312 -3.334 0.581
H 2.076 -1.700 2.051
H -1.930 2.840 3.069
O -2.551 3.512 0.391
H -3.133 -0.603 -2.290
C -1.275 1.343 -0.257
H 2.671 -0.332 1.009
H 1.411 -1.722 -2.236

Frequencies (harmonic, cm-1): 14, 30, 60, 92, 118, 156, 217, 251, 259, 276, 298, 315, 340, 393, 435, 444, 490, 541, 557, 619, 697, 711, 776, 779, 803, 817, 843, 881, 904, 928, 946, 968, 975, 980, 1002, 1003, 1015, 1049, 1079, 1105, 1115, 1134, 1146, 1183, 1186, 1202, 1226, 1244, 1255, 1313, 1339, 1343, 1350, 1378, 1419, 1459, 1462, 1464, 1473, 1492, 1514, 1519, 1627, 1647, 3033, 3059, 3080, 3142, 3147, 3156, 3165, 3175, 3175, 3195, 3198, 3213, 3228, 3242
Zero-point energy: 6.253 eV
Entropy at 298.15 K (vibrations below 60 cm^-1 counted as 60): 486.6 J/(mol K)
Rotational constants (GHz): 1.049, 0.370, 0.301

**CS(=O)(=O)c1cccc(COC(F)(F)F)c1, C9H9F3O3S**

25
CS(=O)(=O)c1cccc(COC(F)(F)F)c1 C9H9F3O3S
H -0.782 -1.294 2.973
H 1.535 -0.508 -0.533
H 0.399 -3.428 -0.461
F -1.948 3.151 -3.511
O 2.612 -2.355 0.853
C 0.425 -1.012 1.229
F 0.132 2.697 -3.850
S 1.338 -2.501 1.493
H -0.585 -3.771 1.001
C -0.586 -0.666 2.116
C 0.418 -3.708 0.588
O -0.879 2.114 -1.954
H 1.049 1.350 -1.921
C -1.012 1.302 0.794
H -2.098 0.787 2.568
C 0.730 -0.217 0.128
H 0.948 -4.649 0.724
F -0.413 4.233 -2.455
C 0.346 1.838 -1.248
C 0.009 0.950 -0.090
C -1.309 0.500 1.888
O 1.247 -2.834 2.883
H 0.774 2.781 -0.906
C -0.773 3.031 -2.924
H -1.577 2.207 0.617

Frequencies (harmonic, cm-1): 8, 19, 32, 77, 106, 112, 153, 190, 216, 236, 261, 285, 316, 345, 427, 435, 440, 453, 489, 538, 553, 593, 625, 632, 684, 700, 725, 783, 814, 893, 898, 928, 952, 975, 978, 1010, 1015, 1030, 1082, 1108, 1125, 1186, 1188, 1194, 1247, 1270, 1275, 1314, 1323, 1342, 1352, 1382, 1426, 1459, 1462, 1474, 1518, 1523, 1631, 1654, 3060, 3060, 3118, 3166, 3176, 3191, 3192, 3204, 3215
Zero-point energy: 4.826 eV
Entropy at 298.15 K (vibrations below 60 cm^-1 counted as 60): 516.8 J/(mol K)
Rotational constants (GHz): 1.183, 0.184, 0.171